**Computed conformers of O=[N+]([O-])[C@H]1CC[C@H](Oc2ccccc2)CC1 (isolated molecules, atoms numbered as in the SMILES, hydrogens last, ±0.4 kJ/mol)**

conformer	shape	ΔE (kJ/mol)
1	O1-N2-C4-C5 -65°; C6-C7-O8-C9 163°; C7-O8-C9-C10 -4°; N2 on C4 equatorial; O8 on C7 equatorial	0.00
2	O1-N2-C4-C5 120°; C6-C7-O8-C9 -62°; C7-O8-C9-C10 -92°; N2 on C4 equatorial; O8 on C7 equatorial	14.26
3	O1-N2-C4-C5 119°; C6-C7-O8-C9 -63°; C7-O8-C9-C10 -4°; N2 on C4 equatorial; O8 on C7 equatorial	20.33